Calculated bond dissociation enthalpies (gas phase, 298.15 K, from a machine-learned potential, ±0.02 eV):

OCc1ccc(F)nn1:

bond: radicals formed | bond dissociation enthalpy (eV)
C-F: OCc1cc[c]nn1 + fluorine atom ([F]) | 5.441
C-H: OCc1c[c]c(F)nn1 + hydrogen atom ([H]) | 4.935
C-H: OCc1[c]cc(F)nn1 + hydrogen atom ([H]) | 4.867
O-H: [O]Cc1ccc(F)nn1 + hydrogen atom ([H]) | 4.604
C-C: [CH2]O + Fc1cc[c]nn1 | 4.321
C-O: hydroxyl radical ([OH]) + [CH2]c1ccc(F)nn1 | 3.675
C-H: O[CH]c1ccc(F)nn1 + hydrogen atom ([H]) | 3.474

OCc1ccc(O)nn1:

C-O: OCc1cc[c]nn1 + hydroxyl radical ([OH]) | 5.026
C-H: OCc1c[c]c(O)nn1 + hydrogen atom ([H]) | 4.924
C-H: OCc1[c]cc(O)nn1 + hydrogen atom ([H]) | 4.861
O-H: [O]Cc1ccc(O)nn1 + hydrogen atom ([H]) | 4.611
O-H: [O]c1ccc(CO)nn1 + hydrogen atom ([H]) | 4.321
C-C: [CH2]O + Oc1cc[c]nn1 | 4.316
C-O: hydroxyl radical ([OH]) + [CH2]c1ccc(O)nn1 | 3.667
C-H: O[CH]c1ccc(O)nn1 + hydrogen atom ([H]) | 3.484

Oc1ccc(C2CC2)nn1:

C-O: hydroxyl radical ([OH]) + [c]1ccc(C2CC2)nn1 | 5.001
C-H: Oc1[c]cc(C2CC2)nn1 + hydrogen atom ([H]) | 4.891
C-C: Oc1cc[c]nn1 + [CH]1CC1 | 4.879
C-H: Oc1c[c]c(C2CC2)nn1 + hydrogen atom ([H]) | 4.842
C-H: Oc1ccc(C2[CH]C2)nn1 + hydrogen atom ([H]) | 4.751
C-H: Oc1ccc([C]2CC2)nn1 + hydrogen atom ([H]) | 4.392
O-H: [O]c1ccc(C2CC2)nn1 + hydrogen atom ([H]) | 4.176

Oc1ccc(Cl)nn1:

C-O: hydroxyl radical ([OH]) + Clc1cc[c]nn1 | 5.031
C-H: Oc1[c]cc(Cl)nn1 + hydrogen atom ([H]) | 4.920
C-H: Oc1c[c]c(Cl)nn1 + hydrogen atom ([H]) | 4.915
O-H: [O]c1ccc(Cl)nn1 + hydrogen atom ([H]) | 4.294
C-Cl: Oc1cc[c]nn1 + chlorine atom ([Cl]) | 4.039

Sc1ccc(Br)nn1:

C-H: Sc1c[c]c(Br)nn1 + hydrogen atom ([H]) | 4.894
C-H: Sc1[c]cc(Br)nn1 + hydrogen atom ([H]) | 4.849
S-H: [S]c1ccc(Br)nn1 + hydrogen atom ([H]) | 3.781
C-S: sulfanyl radical ([SH]) + Brc1cc[c]nn1 | 3.749
C-Br: Sc1cc[c]nn1 + bromine atom ([Br]) | 3.370

Sc1ccc(C2CC2)nn1:

C-C: Sc1cc[c]nn1 + [CH]1CC1 | 4.884
C-H: Sc1c[c]c(C2CC2)nn1 + hydrogen atom ([H]) | 4.828
C-H: Sc1[c]cc(C2CC2)nn1 + hydrogen atom ([H]) | 4.827
C-H: Sc1ccc(C2[CH]C2)nn1 + hydrogen atom ([H]) | 4.723
C-H: Sc1ccc([C]2CC2)nn1 + hydrogen atom ([H]) | 4.375
C-S: sulfanyl radical ([SH]) + [c]1ccc(C2CC2)nn1 | 3.737
S-H: [S]c1ccc(C2CC2)nn1 + hydrogen atom ([H]) | 3.716